Distorted molecules, computed positions (Å) and forces (eV/Å, ±0.009). Atoms in the order of the SMILES, hydrogens last

## N#CCC(=C=O)CCC(=O)O

Energy above the relaxed shape: 4.790 eV

18
positions, forces
N 1.691 0.293 3.182 16.140 7.717 10.014
C 0.875 -0.109 2.684 -17.365 -8.130 -11.222
C -0.302 -0.516 1.802 0.385 3.781 -1.153
C 0.083 -1.069 0.427 2.862 8.343 2.929
C -0.220 -2.214 0.138 -2.634 -5.212 -3.469
O -0.728 -3.113 -0.403 0.290 -1.388 0.401
C 0.974 -0.080 -0.507 3.587 -17.085 1.150
C 0.619 1.083 -0.769 -6.689 15.161 -4.994
C -0.928 1.200 -1.380 3.142 -1.340 4.216
O -1.827 1.423 -0.625 -1.065 1.037 -0.096
O -1.008 0.601 -2.503 2.583 -0.473 -2.196
H -0.998 -1.110 2.332 -0.551 -0.644 0.499
H -0.872 0.536 1.501 1.292 -2.537 1.140
H 1.918 -0.165 -0.040 1.292 0.212 0.584
H 1.144 -0.739 -1.475 -0.402 1.171 1.608
H 0.523 1.793 0.022 0.166 0.330 1.028
H 1.220 1.639 -1.528 0.041 -0.709 0.507
H -1.874 0.577 -2.792 -3.072 -0.238 -0.946

## C=CCC/C(=N\C)c1ccc(Cl)cc1

Energy above the relaxed shape: 3.621 eV

28
positions, forces
C -2.806 0.559 2.781 -1.019 -1.015 -2.604
C -1.723 -0.264 2.759 -2.742 2.817 1.678
C -1.107 -0.676 1.563 1.104 5.799 -2.268
C 0.281 0.008 1.343 1.014 -2.198 -0.743
C 0.976 -0.612 -0.023 -2.533 4.922 0.820
N 1.830 -1.525 -0.054 -1.602 0.385 -2.509
C 1.892 -2.315 1.038 5.443 -2.098 5.436
C 0.634 0.245 -1.235 -0.855 0.448 2.411
C -0.317 1.387 -1.164 3.740 -2.491 -6.119
C -0.554 2.103 -2.364 5.783 -7.055 0.485
C 0.201 1.625 -3.546 -2.104 0.954 2.460
Cl -0.210 2.453 -4.925 -0.173 1.034 -2.153
C 1.047 0.544 -3.575 -0.490 1.177 0.455
C 1.267 -0.104 -2.379 2.033 -1.520 -2.013
H -3.567 0.786 1.924 2.159 -0.655 0.841
H -3.271 0.940 3.622 -0.159 0.511 2.123
H -1.220 -0.388 3.688 0.400 -0.345 0.693
H -1.701 -0.340 0.719 -0.331 -0.207 -0.174
H -0.978 -1.622 1.492 0.849 -6.481 -0.450
H 1.011 -0.325 2.094 -0.432 0.239 0.266
H 0.210 1.106 1.427 0.115 -0.590 -0.610
H 2.537 -3.240 0.814 -1.306 1.062 0.346
H 1.102 -2.587 1.783 -0.082 0.476 -1.348
H 2.704 -1.710 1.798 -1.769 -1.563 -1.436
H -0.795 1.641 -0.348 -2.151 1.059 4.074
H -1.151 2.862 -2.336 -3.396 4.433 -0.515
H 1.594 0.264 -4.448 -0.031 0.006 -0.488
H 2.065 -0.909 -2.537 -1.465 0.895 1.342

## CP(C)[C@H]1COC(=O)[C@@H]1OC(F)(F)F

Energy above the relaxed shape: 1.185 eV

24
positions, forces
C -0.090 -1.579 -2.504 -3.507 -1.426 2.399
P 0.858 -0.623 -1.316 0.127 -1.393 2.316
C 0.665 0.967 -1.996 -1.656 2.877 0.229
C -0.449 -0.582 0.106 4.962 0.719 0.040
C -0.652 -1.898 0.710 -1.876 -3.726 -1.872
O -1.180 -1.741 1.999 0.447 1.357 1.299
C -0.812 -0.498 2.413 0.149 1.435 0.532
O -1.144 0.033 3.427 -0.303 -0.568 0.315
C 0.042 0.236 1.343 0.413 -2.199 -0.870
O -0.198 1.611 1.222 -1.426 -1.203 -0.054
C 0.726 2.427 1.715 -1.134 0.310 -0.773
F 0.980 2.176 2.985 0.445 0.582 -0.054
F 1.822 2.312 0.986 1.206 0.248 0.311
F 0.222 3.645 1.513 0.651 0.017 0.796
H -1.218 -1.193 -2.554 2.414 -0.727 -0.376
H 0.431 -1.604 -3.401 0.514 0.027 -1.895
H -0.152 -2.661 -2.101 0.105 1.587 -0.730
H 1.059 1.811 -1.401 0.078 -0.680 -0.083
H -0.393 1.257 -2.197 0.481 -0.375 0.124
H 1.148 1.000 -2.933 0.733 0.000 -1.152
H -1.259 -0.132 -0.286 -3.150 1.315 -1.099
H -1.454 -2.529 0.176 1.199 1.019 0.423
H 0.226 -2.565 0.722 0.052 0.574 0.196
H 1.132 0.015 1.514 -0.927 0.231 -0.019

## N#Cc1ccc(/C=N\C(=O)CS)cc1

Energy above the relaxed shape: 0.576 eV

22
positions, forces
N 2.329 -0.392 -4.626 0.012 0.003 -0.013
C 1.956 -0.461 -3.532 -0.012 0.000 0.013
C 1.487 -0.550 -2.179 -0.003 0.029 0.022
C 1.062 -1.779 -1.672 -0.003 0.012 0.007
C 0.618 -1.857 -0.363 -0.001 0.032 0.013
C 0.561 -0.715 0.440 -0.025 -0.065 0.013
C 0.042 -0.881 1.812 -0.013 0.079 -0.074
N -0.604 -0.056 2.531 -0.428 0.069 -0.078
C -0.991 1.235 2.178 -0.923 1.147 -0.276
O -0.268 2.201 2.274 0.434 -0.028 0.077
C -2.486 1.475 1.803 2.110 -9.441 0.673
S -2.798 0.584 0.195 0.063 0.796 0.509
C 1.006 0.509 -0.067 0.007 0.021 -0.008
C 1.469 0.591 -1.372 0.001 -0.057 -0.007
H 1.089 -2.656 -2.301 0.001 -0.017 -0.014
H 0.292 -2.807 0.038 0.002 -0.010 0.001
H 0.217 -1.861 2.252 0.028 0.006 0.024
H -2.731 2.397 1.802 -1.607 6.214 -0.012
H -3.063 0.802 2.519 0.373 1.275 -0.745
H -2.060 1.435 -0.530 -0.014 -0.092 -0.125
H 1.012 1.386 0.562 -0.005 0.008 0.009
H 1.826 1.530 -1.767 0.004 0.022 -0.011